**Geometry (computed, gas phase, Å, at the energy minimum)**

COC(=O)N(Cc1nsc(Br)c1C)C(=O)c1ncccn1, C12H11BrN4O3S

32
C12H11BrN4O3S
C 1.851 -1.246 3.545
N 1.853 -0.566 2.397
H 0.968 -3.451 -1.131
C -1.936 1.790 -0.731
C -0.072 1.183 -2.455
H -1.125 -0.240 4.744
H -1.274 2.492 -0.227
N 0.815 0.378 -0.294
C 1.086 1.165 -1.499
C 0.792 -1.182 4.437
H 1.304 2.171 -1.147
H 0.781 -3.002 -2.852
C 0.490 -0.974 -0.396
N 0.178 0.936 -3.726
C 0.817 1.030 0.934
Br -4.023 1.671 -3.398
C -0.265 -0.351 4.096
H -0.610 -2.909 -1.734
H -2.928 2.230 -0.793
C 0.777 0.185 2.179
H 1.953 0.766 -2.018
O 0.908 2.233 1.019
H 0.794 -1.745 5.358
C -2.185 1.399 -3.242
C 0.465 -2.795 -1.836
N -0.280 0.356 2.965
O 0.842 -1.433 -1.597
O -0.050 -1.623 0.461
H -2.003 0.896 -0.109
C -1.430 1.464 -2.100
S -1.214 1.028 -4.593
H 2.722 -1.856 3.745

Rotational constants (GHz): 0.456, 0.123, 0.112

COC(=O)N(N)[C@]1(Cl)OC[C@]2(Br)SCC[C@H]2[C@H]1C#N, C10H13BrClN3O3S

32
C10H13BrClN3O3S
H -0.264 -1.020 4.283
N 3.033 1.856 -1.831
C -1.452 0.549 -1.737
H 0.526 -3.622 -1.620
H 1.686 0.337 0.453
Br 0.470 0.460 -3.806
N -2.123 1.517 1.055
O -0.840 1.724 -1.201
H -2.100 0.900 -2.533
H -2.044 0.046 -0.971
H 2.257 -1.263 -2.368
C 0.622 -0.656 -1.115
C -0.377 -0.394 -2.241
C -0.038 1.501 -0.099
N -0.839 0.927 0.986
H -2.078 2.337 1.651
H -1.423 0.058 5.111
H 2.184 -2.131 -0.831
O -1.128 0.508 3.172
H 0.017 -1.126 -0.333
H 1.141 -3.158 -3.213
C -0.600 0.005 4.408
C 1.178 0.614 -0.467
C 2.165 1.336 -1.272
Cl 0.515 3.133 0.410
H -2.729 0.848 1.508
S -0.937 -2.042 -2.671
C 1.585 -1.706 -1.635
O 0.898 0.123 2.291
H 0.231 0.620 4.738
C 0.704 -2.785 -2.292
C -0.241 0.503 2.169

Rotational constants (GHz): 0.436, 0.199, 0.175

COC(=O)N(N)[C@]1(Cl)OC[C@]2(Br)SCC[C@H]2[C@@H]1C#N, C10H13BrClN3O3S

32
C10H13BrClN3O3S
H -1.209 1.240 0.574
C 1.285 -0.331 -0.893
H 0.000 1.000 4.929
C -0.422 -0.986 2.467
O -1.053 -1.905 2.929
H -2.136 0.232 -3.581
O -0.042 0.097 3.133
C 1.039 -0.149 0.626
C -0.180 1.659 -1.249
C -0.002 0.135 -3.139
H -0.342 2.799 0.599
C -0.386 0.071 4.526
O 0.848 1.205 0.883
Br 1.370 2.781 -1.788
Cl 2.564 -0.574 1.478
C -0.306 1.769 0.260
H -0.813 -0.343 -1.240
N -0.330 -2.122 0.393
N -0.066 -0.942 1.116
H -1.310 -2.329 0.535
H 0.875 0.616 -3.570
C 0.056 0.198 -1.626
H 0.184 -2.892 0.812
H 0.079 -0.783 5.011
H -0.043 -0.893 -3.496
C 1.690 -1.665 -1.327
C -1.280 0.898 -3.519
N 2.070 -2.673 -1.749
S -1.634 2.117 -2.184
H -1.176 1.431 -4.460
H 2.131 0.329 -1.098
H -1.464 0.013 4.646

Rotational constants (GHz): 0.403, 0.195, 0.186

COC(=O)N(N)[C@]1(Cl)OC[C@]2(Br)SCC[C@@H]2[C@@H]1C#N, C10H13BrClN3O3S

32
C10H13BrClN3O3S
O 1.030 -0.265 -0.537
N -1.890 -2.003 0.345
H 1.147 1.300 -1.874
N -0.514 -0.493 2.990
S 1.835 1.952 1.695
H 0.250 2.030 3.467
Cl -1.126 0.116 -2.079
C 1.257 -3.520 -2.742
C -0.948 0.499 0.601
C 0.458 2.690 2.630
H 1.615 -4.372 -2.170
H -0.847 3.853 1.361
H 2.060 -3.082 -3.323
H -2.422 -2.593 -0.286
H 2.574 0.972 -0.868
O 0.826 -2.477 -1.856
C 1.490 1.036 -0.874
Br 1.323 3.829 -0.751
C -0.328 -0.412 -0.477
C 0.998 2.072 0.125
C -0.497 1.967 0.425
H 0.760 3.663 3.006
C -0.744 2.816 1.672
C -0.659 -0.054 1.930
O -0.761 -3.886 -1.114
N -0.624 -1.790 -0.243
H -1.742 -2.540 1.191
H -1.056 2.357 -0.424
H -1.668 2.522 2.170
C -0.207 -2.814 -1.099
H -2.030 0.462 0.492
H 0.439 -3.833 -3.383

Rotational constants (GHz): 0.463, 0.185, 0.159